**Calculated conformers (isolated molecules, atoms numbered as in the SMILES, hydrogens last, machine-learned potential, ±0.004 eV)**

**C=CCCc1cccc(C(F)(F)F)c1**

| conformer | shape | energy above the lowest (eV) |
| --- | --- | --- |
| 1 | C1-C2-C3-C4 -114°; C2-C3-C4-C5 67°; C3-C4-C5-C6 84°; C8-C9-C10-F11 34° | 0.000 |
| 2 | C1-C2-C3-C4 115°; C2-C3-C4-C5 -67°; C3-C4-C5-C6 96°; C8-C9-C10-F11 31° | 0.002 |
| 3 | C1-C2-C3-C4 117°; C2-C3-C4-C5 179°; C3-C4-C5-C6 90°; C8-C9-C10-F11 -150° | 0.003 |
| 4 | C1-C2-C3-C4 -117°; C2-C3-C4-C5 -179°; C3-C4-C5-C6 89°; C8-C9-C10-F11 92° | 0.003 |
| 5 | C1-C2-C3-C4 -117°; C2-C3-C4-C5 -63°; C3-C4-C5-C6 101°; C8-C9-C10-F11 92° | 0.004 |

**C=C[C@@H]1CCN(C(C)C)C1**

| conformer | shape | energy above the lowest (eV) |
| --- | --- | --- |
| 1 | C1-C2-C3-C4 -122°; C5-N6-C7-C8 -178° | 0.000 |
| 2 | C1-C2-C3-C4 124°; C5-N6-C7-C8 60° | 0.046 |
| 3 | C1-C2-C3-C4 -10°; C5-N6-C7-C8 61° | 0.047 |
| 4 | C1-C2-C3-C4 -123°; C5-N6-C7-C8 166° | 0.069 |
| 5 | C1-C2-C3-C4 -125°; C5-N6-C7-C8 70° | 0.071 |

**CC(=O)NC/C(O)=N/O**

| conformer | shape | energy above the lowest (eV) |
| --- | --- | --- |
| 1 | C1-C2-N4-C5 -176°; C2-N4-C5-C6 -72°; N4-C5-C6-O7 66°; C5-C6-O7-H16 -10°; C6-N8-O9-H17 -1°; hydrogen bond O7-H···O3 1.73 Å | 0.000 |
| 2 | C1-C2-N4-C5 -179°; C2-N4-C5-C6 179°; N4-C5-C6-O7 180°; C5-C6-O7-H16 180°; C6-N8-O9-H17 -180°; hydrogen bond O7-H···O9 1.97 Å | 0.002 |
| 3 | C1-C2-N4-C5 177°; C2-N4-C5-C6 74°; N4-C5-C6-O7 -64°; C5-C6-O7-H16 5°; C6-N8-O9-H17 -179°; hydrogen bond O7-H···O3 1.79 Å | 0.023 |
| 4 | C1-C2-N4-C5 -167°; C2-N4-C5-C6 98°; N4-C5-C6-O7 -179°; C5-C6-O7-H16 -179°; C6-N8-O9-H17 176°; hydrogen bond O7-H···O9 1.96 Å | 0.034 |
| 5 | C1-C2-N4-C5 -175°; C2-N4-C5-C6 119°; N4-C5-C6-O7 54°; C5-C6-O7-H16 -180°; C6-N8-O9-H17 -178°; hydrogen bond O7-H···O9 1.96 Å | 0.058 |

**CC(=O)NC/C(O)=N\O**

| conformer | shape | energy above the lowest (eV) |
| --- | --- | --- |
| 1 | C1-C2-N4-C5 -178°; C2-N4-C5-C6 -75°; N4-C5-C6-O7 70°; C5-C6-O7-H16 -11°; C6-N8-O9-H17 -178°; hydrogen bond O7-H···O3 1.79 Å | 0.000 |
| 2 | C1-C2-N4-C5 174°; C2-N4-C5-C6 76°; N4-C5-C6-O7 -69°; C5-C6-O7-H16 10°; C6-N8-O9-H17 178°; hydrogen bond O7-H···O3 1.80 Å | 0.000 |
| 3 | C1-C2-N4-C5 -174°; C2-N4-C5-C6 111°; N4-C5-C6-O7 -119°; C5-C6-O7-H16 -179°; C6-N8-O9-H17 176°; hydrogen bond N4-H···O9 2.29 Å | 0.075 |
| 4 | C1-C2-N4-C5 -180°; C2-N4-C5-C6 180°; N4-C5-C6-O7 -1°; C5-C6-O7-H16 -180°; C6-N8-O9-H17 180° | 0.094 |
| 5 | C1-C2-N4-C5 -171°; C2-N4-C5-C6 77°; N4-C5-C6-O7 11°; C5-C6-O7-H16 -179°; C6-N8-O9-H17 176° | 0.095 |

**CC(C)(C)C[C@@H](C#N)CC(=O)O**

| conformer | shape | energy above the lowest (eV) |
| --- | --- | --- |
| 1 | C1-C2-C5-C6 -57°; C2-C5-C6-C7 82°; C5-C6-C9-C10 73°; C6-C9-C10-O11 13°; C9-C10-O12-H27 -178° | 0.000 |
| 2 | C1-C2-C5-C6 -59°; C2-C5-C6-C7 78°; C5-C6-C9-C10 171°; C6-C9-C10-O11 -23°; C9-C10-O12-H27 178° | 0.047 |
| 3 | C1-C2-C5-C6 67°; C2-C5-C6-C7 83°; C5-C6-C9-C10 64°; C6-C9-C10-O11 -130°; C9-C10-O12-H27 179° | 0.052 |
| 4 | C1-C2-C5-C6 -60°; C2-C5-C6-C7 78°; C5-C6-C9-C10 179°; C6-C9-C10-O11 143°; C9-C10-O12-H27 -180° | 0.085 |

**C[S@@](=O)[C@@H]1C=C1CCO**

| conformer | shape | energy above the lowest (eV) |
| --- | --- | --- |
| 1 | C1-S2-C4-C5 -76°; C5-C6-C7-C8 -114°; C6-C7-C8-O9 65°; C7-C8-O9-H19 -79°; hydrogen bond O9-H···O3 1.86 Å | 0.000 |
| 2 | C1-S2-C4-C5 -65°; C5-C6-C7-C8 -99°; C6-C7-C8-O9 -67°; C7-C8-O9-H19 82°; hydrogen bond O9-H···O3 1.82 Å | 0.036 |
| 3 | C1-S2-C4-C5 -75°; C5-C6-C7-C8 -119°; C6-C7-C8-O9 -178°; C7-C8-O9-H19 -176° | 0.250 |
| 4 | C1-S2-C4-C5 -75°; C5-C6-C7-C8 9°; C6-C7-C8-O9 65°; C7-C8-O9-H19 -60° | 0.268 |